Calculated tautomers (isolated molecules, 298.15 K, ±2 kJ/mol):

| tautomer A | tautomer B | ΔH (A to B) (kJ/mol) | ΔG (A to B) (kJ/mol) |
| --- | --- | --- | --- |
| CC(=O)NC(C)CCC(C)(C)C | C=C(O)NC(C)CCC(C)(C)C | 105 | 109 |
| CC(=O)NC(C)CCC(C)(C)C | CC(O)=NC(C)CCC(C)(C)C | 56 | 57 |